## Isomers, calculated (isolated molecules, 298.15 K)

### C17H25N5O (±4 kJ/mol)

isomer: relative enthalpy (kJ/mol)
O=C(N[C@H]1CC[C@@H](/N=N/c2ccccn2)NC1)C1CCCCC1: 0
N#C[C@H]1CC[C@H]2[C@H](CC[C@H]3CCc4cn[nH]c43)[C@H](O)NC[C@@H]2N1: 21
C[C@H]1CCNC[C@@H]1/C=C\NC(=O)[C@H]1CCc2cnnnc2CC1: 92
Cc1nc2nnncc2c2c1NCC[C@H](OCCC(C)(C)C)C2: 99
c1ccc(O[C@H]2CCC[C@@H](CCCc3nnn[nH]3)CNC2)cc1: 111

### C6H12FN3O (±0.9 kJ/mol)

NC(=O)NC[C@H]1CN[C@@H](F)C1: 0
NC(=O)NC[C@H]1CN[C@H](F)C1: 0